Distorted molecules, computed positions (Å) and forces (eV/Å, ±0.009). Atoms in the order of the SMILES, hydrogens last

C=C[C@H](COC)OC/C=C/CC(=O)O:

Energy above the relaxed shape: 2.082 eV

atom x y z Fx Fy Fz
C1 2.947 1.235 0.311 1.035 -0.506 1.082
C2 2.868 -0.061 0.763 -3.040 2.318 -0.997
C3 1.538 -0.865 0.593 3.188 3.718 -5.029
C4 1.849 -1.953 -0.361 -0.855 -2.255 -0.866
O5 2.898 -2.839 0.119 -2.118 2.270 1.321
C6 3.111 -3.881 -0.723 4.236 0.558 -1.810
O7 0.505 -0.033 -0.005 1.028 -1.878 1.330
C8 -0.237 0.625 1.015 2.566 1.231 -0.228
C9 -1.108 1.485 0.277 -6.986 1.188 0.869
C10 -2.526 1.483 0.531 3.562 -1.188 -0.157
C11 -3.463 2.405 -0.212 -0.204 0.894 2.942
C12 -4.618 1.670 -0.772 -0.586 0.999 -0.351
O13 -4.892 0.554 -0.470 -0.541 -0.985 -0.167
O14 -5.379 2.456 -1.591 3.237 1.724 1.468
H15 3.931 1.758 0.615 -1.883 -0.461 -0.942
H16 2.081 1.783 -0.219 1.766 -1.121 0.893
H17 3.556 -0.547 1.396 1.147 -0.211 0.296
H18 1.334 -1.252 1.463 -1.887 -1.898 4.843
H19 0.886 -2.493 -0.580 0.838 -0.086 0.370
H20 2.152 -1.572 -1.315 0.342 0.546 -0.595
H21 3.547 -3.454 -1.726 -1.060 -1.050 1.287
H22 3.961 -4.431 -0.264 -0.526 0.082 -0.401
H23 2.332 -4.557 -0.865 -1.723 -0.870 -0.373
H24 -0.772 -0.011 1.667 -0.578 -1.053 0.550
H25 0.475 1.236 1.645 -0.509 -0.557 -0.440
H26 -0.829 2.222 -0.439 0.893 0.189 -0.356
H27 -2.944 0.689 1.247 0.513 1.470 -1.167
H28 -3.894 3.176 0.564 0.497 -1.322 -1.363
H29 -2.952 3.019 -0.911 0.401 0.356 -0.835
H30 -6.071 1.977 -1.923 -2.752 -2.103 -1.171

C=CC[C@H]1NC(=O)[C@H]1c1ccco1:

Energy above the relaxed shape: 5.255 eV

atom x y z Fx Fy Fz
C1 -1.908 -1.182 2.669 -2.266 6.645 3.767
C2 -1.689 0.006 2.100 -0.127 3.517 0.105
C3 -0.973 0.493 0.678 -1.766 -12.370 5.276
C4 0.274 0.900 1.079 3.425 5.365 -1.256
N5 1.308 0.110 1.701 -4.004 -0.054 4.231
C6 2.059 0.074 0.634 5.567 -4.247 2.001
O7 3.090 -0.563 0.589 0.710 0.120 -1.327
C8 1.292 0.880 -0.194 -1.734 6.099 -0.182
C9 0.795 0.428 -1.405 -2.559 -2.673 -4.263
C10 1.053 -0.722 -2.077 1.182 -1.418 0.181
C11 0.263 -0.792 -3.292 3.813 -3.570 2.169
C12 -0.472 0.191 -3.242 -5.956 10.359 1.798
O13 -0.268 1.071 -2.089 1.939 -1.606 -0.301
H14 -2.378 -1.315 3.662 0.411 0.350 -0.791
H15 -1.606 -1.931 2.210 2.405 -7.163 -4.033
H16 -1.926 0.960 2.673 -0.085 -1.305 -0.402
H17 -1.691 0.949 0.197 -2.728 2.868 -2.903
H18 -0.843 -0.771 0.356 -0.366 3.591 -0.389
H19 0.136 1.963 1.447 0.798 -0.930 0.141
H20 1.288 -0.318 2.676 0.455 0.630 -2.239
H21 1.688 1.912 -0.434 0.050 -0.871 0.913
H22 1.702 -1.533 -1.744 0.032 0.604 -0.062
H23 0.045 -1.471 -4.006 0.442 -2.566 -1.906
H24 -1.232 0.794 -3.759 0.363 -1.375 -0.528